# Computed geometry (gas phase, Å, at the energy minimum)

24
C9H12O3
O -0.6650 2.2899 0.7893
H 1.8854 -1.4631 -0.6643
H -0.0679 1.6595 -1.7684
H -2.3411 -2.0884 1.5343
H -2.3513 -2.9643 -0.0002
O -0.5740 -2.1370 0.4505
H 4.2740 -0.5471 0.3501
H -2.5843 0.7958 1.3164
C 3.4019 0.0306 0.1019
C 1.3669 0.6383 -0.5927
H 3.9158 2.1491 0.5867
C -1.9897 -2.0669 0.4982
O 2.0295 1.7663 -0.1840
C -0.9623 1.1481 0.0945
C 3.2669 1.3690 0.2360
C 2.1608 -0.4486 -0.4353
H -0.2379 -1.3433 0.8785
C -0.0361 0.8355 -1.0505
H 0.2457 2.5417 0.6075
H -2.2181 -0.8637 -1.2524
C -2.5177 -0.8204 -0.2054
H -3.6092 -0.8478 -0.1882
H -0.3555 -0.0708 -1.5548
C -2.0370 0.4374 0.4524

Structure: OCC/C=C(/O)Cc1ccco1

18
C8H8O2
C 1.1752 1.0947 0.2818
C 2.4108 1.7950 0.2134
H -2.3854 -0.6537 0.9260
O 0.2397 -1.6662 -0.9237
H 4.4066 2.8701 0.1121
C -0.6361 -2.7124 -0.4878
C 3.4750 2.3634 0.1624
C -1.1259 -1.3456 -0.6415
H -1.7104 -1.1083 -1.5234
H 1.2310 0.0196 0.3966
C -1.3112 1.0030 0.2057
H -0.4346 -3.0868 0.5080
H -0.0811 2.7750 0.0079
C -1.3754 -0.4727 0.5599
C -0.0160 1.7072 0.1688
O -2.3337 1.6048 -0.0674
H -0.6615 -0.7325 1.3410
H -0.8669 -3.4545 -1.2399

Structure: C#C/C=C/C(=O)C[C@@H]1CO1

29
C9H14F2N2O2
C -0.5267 -2.2374 -1.2259
H 2.3125 1.6336 0.9711
N -1.6363 0.5336 -0.8252
O 1.3908 -1.4243 -0.0620
O -2.4925 -0.4611 1.5268
H 1.6281 0.3717 1.9834
C 0.2572 1.1499 0.5259
C -1.3150 -0.6684 1.2921
C 0.1455 2.0930 -0.6695
H -0.9763 -1.8965 2.8397
H -1.5151 2.2320 -2.0872
C -1.3234 1.9584 -1.0512
H -2.5399 0.4290 -0.3788
H -1.4857 -1.9629 -1.6594
H 0.4211 3.1150 -0.4145
H -1.9310 2.6035 -0.4109
N -0.5049 -1.3683 2.1254
F 0.2082 -2.8889 -2.1621
H 3.1923 -0.7098 0.5072
C 2.2765 -0.3155 0.0737
H 0.7888 1.7669 -1.4888
H 2.5077 0.0743 -0.9232
H 0.3399 -1.7566 1.7359
C 0.2283 -1.0164 -0.7492
C 1.6660 0.7534 0.9629
H 0.5098 -0.4824 -1.6642
H -0.2505 1.6275 1.3685
F -0.7412 -3.1154 -0.2119
C -0.6343 -0.0378 0.0715

Structure: NC(=O)[C@@]12NCC[C@@H]1CCO[C@H]2C(F)F

29
C9H14F2N2O2
H 0.1743 0.9627 2.6091
H 2.2692 -1.1727 0.3556
C 0.8824 -1.1900 -1.1610
N -0.6581 0.6432 -1.6787
C -1.9622 -0.9800 -0.4297
H 2.0648 1.0803 -0.6229
C -0.3205 -0.9128 1.6706
H 0.3710 2.8422 -0.8425
C 0.7159 2.4673 0.1170
H -2.7692 0.6906 -1.5624
C 1.1778 1.0224 0.0135
H -2.9342 -1.0403 0.0561
H -2.1322 -0.6085 -2.5797
C 0.6927 0.0860 2.2219
H 1.2894 -0.3457 3.0219
O 0.5256 -1.6983 -2.2114
H -1.3492 0.6717 0.7296
H -1.6436 -1.9858 -0.7033
C -1.9796 -0.0544 -1.6562
H -0.2169 0.4392 -2.5658
O 1.6645 0.4982 1.2446
C 0.1513 0.0666 -0.6137
C -0.9197 -0.2880 0.4307
F -0.2849 2.6400 1.0238
H 0.1521 -1.8698 1.4496
F 1.7567 3.2264 0.5462
H 2.4465 -2.4299 -0.8489
N 1.9216 -1.6757 -0.4441
H -1.0852 -1.0849 2.4299

Structure: NC(=O)[C@@]12NCC[C@H]1CCO[C@@H]2C(F)F

30
C8H13F2N3O3Si
H -0.8825 -2.5633 -1.9143
H 0.1006 3.7151 -0.4610
H 2.4136 -1.7701 0.7507
O -1.2841 2.0385 1.0367
F 0.1370 -0.9587 3.7053
H 1.0633 0.2589 1.4668
C 1.0894 -0.0498 -1.4653
C 0.6124 -0.7358 1.3953
F -1.2309 -1.9081 2.2896
H -2.4471 -0.2035 0.2963
N 2.4322 1.4456 -2.2149
O 2.4234 0.3424 -3.0621
C -0.4785 -2.5752 -0.9020
C -0.8768 3.7181 -0.9361
H -1.1914 -3.0741 -0.2460
C -1.4372 1.6186 -0.0861
H -0.8291 4.1896 -1.9104
C 1.6930 -1.8100 1.5680
N 1.5648 -0.5802 -2.5547
H 1.2537 -2.8066 1.5803
Si -0.1694 -0.8500 -0.3123
H -2.1460 0.1106 -1.4290
H 2.2335 -1.6678 2.5006
H -1.0748 0.0722 2.5150
H 0.4427 -3.1566 -0.9164
H -1.5932 4.2242 -0.2955
C -1.7321 0.1926 -0.4252
N 1.6448 1.2175 -1.2683
O -1.2997 2.3697 -1.1850
C -0.4316 -0.8039 2.4802

Structure: COC(=O)C[Si@@](C)(c1nnon1)[C@H](C)C(F)F

17
C5H8O4
C 0.7200 0.5504 -0.1862
H 2.2652 -0.7001 0.8378
O -0.3397 1.0738 -0.8004
H -0.3148 -2.7532 -0.1381
H -0.5751 2.7301 0.4204
H 0.3930 3.0026 -1.0413
C -0.4757 2.4923 -0.6351
O -0.8128 -0.3525 1.8638
H -1.2329 -1.4538 -0.8801
C -0.4956 -1.6780 -0.1046
H 1.0735 -1.1071 -1.4281
C 0.8100 -0.9516 -0.3755
H -1.3724 2.7636 -1.1790
O 1.5601 1.1839 0.4003
C -1.1159 -1.3264 1.2194
H -1.9069 -2.0088 1.5749
O 1.8198 -1.4652 0.4517

Structure: COC(=O)[C@@H](O)CC=O